Bond strengths (calculated, isolated molecules, 298.15 K, some bonds left out, machine-learned potential, ±0.4 kcal/mol)

NCCSCCO:

bond	radicals formed	bond dissociation enthalpy (kcal/mol)
C-N	amino radical ([NH2]) + [CH2]CSCCO	85.2
C-C	[CH2]N + [CH2]SCCO	75.5
C-S	[CH2]CN + OCC[S]	74.7
C-S	NCC[S] + [CH2]CO	75.0
C-C	[CH2]SCCN + [CH2]O	80.6
C-O	[CH2]CSCCN + hydroxyl radical ([OH])	95.6
N-H	[NH]CCSCCO + hydrogen atom ([H])	101.2
C-H	N[CH]CSCCO + hydrogen atom ([H])	90.9
C-H	NC[CH]SCCO + hydrogen atom ([H])	93.8
C-H	NCCS[CH]CO + hydrogen atom ([H])	94.4
C-H	NCCSC[CH]O + hydrogen atom ([H])	92.1
O-H	NCCSCC[O] + hydrogen atom ([H])	106.7

C#CC1CC1C=CO:

bond	radicals formed	bond dissociation enthalpy (kcal/mol)
C-C	[C]#C + OC=CC1[CH]C1	135.1
C-C	C#CC1[CH]C1 + [CH]=CO	114.0
C-O	[CH]=CC1CC1C#C + hydroxyl radical ([OH])	110.2
C-H	[C]#CC1CC1C=CO + hydrogen atom ([H])	131.4
C-H	C#C[C]1CC1C=CO + hydrogen atom ([H])	99.2
C-H	C#CC1[CH]C1C=CO + hydrogen atom ([H])	109.6
C-H	C#CC1C[C]1C=CO + hydrogen atom ([H])	93.9
C-H	C#CC1CC1[C]=CO + hydrogen atom ([H])	110.6
C-H	C#CC1CC1C=[C]O + hydrogen atom ([H])	110.0
O-H	C#CC1CC1C=C[O] + hydrogen atom ([H])	80.8

CC=CCOO:

bond	radicals formed	bond dissociation enthalpy (kcal/mol)
C-C	methyl radical ([CH3]) + [CH]=CCOO	102.5
C-O	[CH2]C=CC + [O]O	55.4
O-O	CC=CC[O] + hydroxyl radical ([OH])	44.9
C-H	[CH2]C=CCOO + hydrogen atom ([H])	87.5
C-H	C[C]=CCOO + hydrogen atom ([H])	108.6
C-H	CC=[C]COO + hydrogen atom ([H])	109.9
O-H	CC=CCO[O] + hydrogen atom ([H])	85.9